A distorted molecule: calculated positions (Å), relaxed positions (Å), forces (eV/Å, ±0.009) and work on the way back, half of force times distance (eV); atoms in the order of the SMILES, hydrogens last

C=C(C)CC(=N)[Si](C)(C)C

{"atoms": ["C", "C", "C", "C", "C", "N", "Si", "C", "C", "C", "H", "H", "H", "H", "H", "H", "H", "H", "H", "H", "H", "H", "H", "H", "H", "H", "H"],
 "positions": [[-1.14, 2.41, 0.93], [-0.59, 1.35, 1.53], [-1.37, 0.44, 2.42], [0.86, 1.0, 1.34], [1.06, -0.36, 0.7], [1.67, -1.25, 1.4], [0.4, -0.69, -1.06], [-1.44, -1.0, -1.01], [0.78, 0.8, -2.13], [1.17, -2.21, -1.71], [-2.19, 2.66, 1.08], [-0.56, 3.06, 0.3], [-2.4, 0.77, 2.52], [-1.36, -0.58, 2.04], [-0.92, 0.4, 3.42], [1.37, 0.98, 2.31], [1.34, 1.76, 0.71], [1.76, -2.12, 0.88], [-1.68, -1.86, -0.38], [-1.97, -0.13, -0.62], [-1.81, -1.21, -2.02], [0.24, 1.68, -1.77], [0.47, 0.62, -3.16], [1.84, 1.03, -2.13], [0.97, -2.4, -2.74], [2.36, -2.07, -1.71], [1.05, -3.09, -1.13]],
 "relaxed_positions": [[-1.14, 2.41, 0.93], [-0.59, 1.35, 1.53], [-1.37, 0.44, 2.42], [0.86, 1.0, 1.34], [1.06, -0.36, 0.7], [1.67, -1.25, 1.4], [0.4, -0.69, -1.06], [-1.44, -1.0, -1.01], [0.78, 0.8, -2.13], [1.28, -2.2, -1.71], [-2.19, 2.66, 1.08], [-0.56, 3.06, 0.3], [-2.4, 0.77, 2.52], [-1.36, -0.58, 2.04], [-0.92, 0.4, 3.42], [1.37, 0.98, 2.31], [1.34, 1.76, 0.71], [1.76, -2.12, 0.88], [-1.68, -1.86, -0.38], [-1.97, -0.13, -0.62], [-1.81, -1.21, -2.02], [0.24, 1.68, -1.77], [0.47, 0.62, -3.16], [1.84, 1.03, -2.13], [0.97, -2.4, -2.74], [2.36, -2.07, -1.71], [1.05, -3.09, -1.13]],
 "forces": [[-0.02, -0.02, 0.02], [0.0, 0.03, -0.01], [0.03, -0.02, 0.0], [-0.02, -0.01, -0.05], [0.04, -0.02, -0.03], [0.01, -0.06, -0.01], [-0.59, 0.34, 0.17], [-0.08, 0.21, 0.1], [0.06, -0.04, -0.01], [3.92, 0.84, 0.12], [0.02, 0.0, -0.01], [0.0, 0.01, -0.01], [-0.02, 0.01, 0.0], [0.0, 0.0, 0.0], [-0.01, 0.0, 0.0], [0.01, -0.01, 0.02], [0.0, 0.0, 0.0], [0.01, 0.03, 0.02], [0.02, -0.01, 0.01], [-0.06, -0.02, 0.0], [0.01, -0.01, -0.02], [0.0, -0.03, 0.01], [0.0, 0.0, 0.0], [0.0, 0.01, -0.01], [-0.52, -0.26, -0.8], [-2.32, -0.17, 0.06], [-0.47, -0.81, 0.43]],
 "work": [[0.0], [0.0], [0.0], [0.0], [0.0], [0.0], [0.0], [0.0], [0.0], [0.22], [0.0], [0.0], [0.0], [0.0], [0.0], [0.0], [0.0], [0.0], [0.0], [0.0], [0.0], [0.0], [0.0], [0.0], [0.0], [0.0], [0.0]]}

Sum of the work: 0.22 eV. Energy above the relaxed shape: 0.24 eV